# Isomers (computed, isolated molecules, 298.15 K)

## C10H16FN5O2 (±1.2 kJ/mol)

isomer	ΔH relative to the lowest isomer listed (kJ/mol)
C[C@H](CF)NN[C@@H]1[C@H]2CN(C=O)[C@H]2OCN1C#N	0
C[C@H](CF)NN[C@H]1[C@H]2CN(C=O)[C@H]2OCN1C#N	2
C[C@H](CF)NN[C@@H]1[C@H]2CN(C=O)[C@@H]2OCN1C#N	61
C[C@H](CF)NN[C@H]1[C@@H]2CN(C=O)[C@H]2OCN1C#N	70

## C6H9NO3S (±0.9 kJ/mol)

isomer	ΔH relative to the lowest isomer listed (kJ/mol)
CS[C@H]1CC[C@H]([N+](=O)[O-])C1=O	0
CS[C@H]1CC[C@@H]([N+](=O)[O-])C1=O	5

## C15H27NO2S2 (±4 kJ/mol)

isomer	ΔH relative to the lowest isomer listed (kJ/mol)
CS[C@H]1CC[C@H](NS(=O)(=O)[C@@H]2CCC[C@@H]3CCC[C@H]32)C1	0
O=S(=O)([C@H]1CCC[C@@H]1S)[C@@H]1C[C@@H]2CCCCC[C@H]2CN1	29

## C18H25NO2S (±1.3 kJ/mol)

isomer	ΔH relative to the lowest isomer listed (kJ/mol)
C=Cc1cocc1N(CS[C@@H]1C[C@@H]2CCCC[C@@H]2C1)C(C)=O	0
C=Cc1cocc1N(CSC1C[C@H]2CCCC[C@@H]2C1)C(C)=O	3
C=Cc1cocc1N(CS[C@H]1C[C@@H]2CCCC[C@@H]2C1)C(C)=O	4

## C14H17F3O3S (±1.3 kJ/mol)

isomer	ΔH relative to the lowest isomer listed (kJ/mol)
COC(=O)c1cc(C(F)(F)F)oc1[C@H](C)[C@H]1CCCCS1	0
COC(=O)c1cc(C(F)(F)F)oc1[C@H](C)[C@@H]1CCCCS1	3

## C10H18N2O (±1 kJ/mol)

isomer	ΔH relative to the lowest isomer listed (kJ/mol)
O/N=C/[C@H]1C[C@H]2CCCC[C@@H]2CN1	0
O/N=C/[C@H]1C[C@@H]2CCCC[C@H]2CN1	29
O/N=C/[C@H]1C[C@H]2CCCC[C@H]2CN1	34
O/N=C/[C@H]1C[C@@H]2CCCC[C@@H]2CN1	36